Distorted molecules: computed positions (bohr), relaxed positions (bohr), forces (hartree/bohr, ±0.00018) and work on the way back, half of force times distance (hartree); atoms in the order of the SMILES, hydrogens last

c1ccc(Oc2ccnc(C3CC3)n2)cc1

28
positions, relaxed positions, forces, work
C 0.984 -6.929 0.779 0.734 -7.077 0.687 -0.0550 -0.0689 -0.0613 0.0148
C 1.750 -6.315 -1.848 1.653 -6.431 -1.686 0.0065 0.0547 0.1429 0.0081
C 2.880 -4.074 -2.102 2.741 -4.069 -2.084 0.0237 0.0390 -0.0777 -0.0022
C 3.077 -2.335 -0.108 2.894 -2.389 -0.086 -0.0119 -0.0141 0.0210 0.0017
O 4.287 -0.100 -0.455 4.117 -0.096 -0.492 -0.0258 0.0785 -0.0184 0.0027
C 2.660 2.092 -0.627 2.697 2.027 -0.527 -0.0368 0.0233 0.0107 -0.0009
C 3.895 4.626 -0.967 3.972 4.317 -0.847 0.1581 -0.2058 0.0129 0.0387
C 2.862 6.716 -1.081 2.458 6.431 -0.891 -0.2791 -0.3555 0.0877 0.1154
N -0.146 6.184 -0.514 -0.067 6.348 -0.640 0.0899 0.1749 -0.0358 0.0201
C -1.041 4.061 -0.372 -1.059 4.059 -0.340 -0.0286 0.0555 0.0128 0.0004
C -3.602 3.797 0.088 -3.820 3.893 -0.026 -0.0941 0.0918 -0.0114 0.0153
C -4.853 1.960 1.651 -4.880 1.906 1.731 -0.0267 -0.0021 0.0137 0.0010
C -5.047 1.988 -1.293 -5.203 1.617 -1.052 -0.0397 -0.1385 -0.0187 0.0265
N 0.141 2.074 -0.345 0.234 1.869 -0.281 0.1679 -0.2052 -0.0113 0.0285
C 2.176 -2.823 2.229 1.999 -3.006 2.298 -0.0515 -0.0867 0.0492 0.0142
C 0.783 -5.501 2.834 0.911 -5.363 2.675 0.1704 0.1940 -0.2714 0.0459
H -0.216 -8.702 0.923 -0.114 -8.910 0.991 0.0237 0.0120 -0.0039 -0.0002
H 1.569 -7.456 -3.259 1.526 -7.757 -3.232 -0.0139 -0.0731 -0.0791 0.0102
H 3.556 -3.464 -4.187 3.468 -3.521 -3.912 -0.0137 -0.0104 0.0546 0.0084
H 6.124 3.952 -0.927 5.997 4.393 -1.041 -0.0477 0.0379 -0.0093 0.0119
H 3.268 8.166 -1.335 3.274 8.291 -1.134 0.1131 0.4140 -0.0671 0.0195
H -4.653 5.586 -0.119 -4.766 5.696 -0.103 0.0147 -0.0017 0.0118 -0.0008
H -3.678 0.726 2.609 -3.512 0.691 2.631 0.0225 -0.0299 0.0091 0.0025
H -6.517 2.457 2.832 -6.497 2.435 2.855 0.0133 0.0024 -0.0177 -0.0001
H -4.025 0.053 -2.236 -4.055 0.209 -1.980 -0.0261 0.0627 0.0275 0.0088
H -7.192 1.915 -1.630 -7.046 1.953 -1.859 0.0413 0.0211 -0.0097 0.0045
H 2.258 -1.704 3.897 2.147 -1.648 3.815 0.0071 0.0207 -0.0007 0.0002
H 0.168 -6.159 4.207 0.199 -5.863 4.522 -0.1020 -0.0905 0.2397 0.0228

Sum of the work: 0.4178 hartree. Energy above the relaxed shape: 0.4015 hartree

COC(=O)CC(=O)COS(C)(=O)=O

23
positions, relaxed positions, forces, work
C -0.424 1.552 -5.048 -0.362 1.528 -5.030 0.0343 -0.0152 -0.0152 0.0011
O 1.222 -0.142 -3.639 1.185 -0.158 -3.566 -0.0081 0.0083 0.0023 0.0002
C 2.311 0.939 -1.648 2.336 0.899 -1.585 0.0258 -0.0424 0.0105 0.0015
O 2.214 3.100 -1.061 2.166 3.099 -1.025 -0.0091 0.0288 0.0025 0.0002
C 3.914 -1.038 -0.185 3.894 -1.041 -0.188 -0.0036 -0.0071 -0.0187 0.0001
C 2.528 -3.555 0.214 2.523 -3.531 0.166 0.0139 0.0153 -0.0172 0.0006
O 3.504 -5.527 -0.361 3.448 -5.538 -0.381 -0.0046 -0.0064 0.0038 0.0001
C -0.118 -3.446 1.245 -0.130 -3.445 1.249 -0.0009 -0.0023 0.0214 0.0000
O -0.414 -1.076 2.601 -0.443 -1.101 2.581 0.0011 -0.0050 -0.0009 0.0001
S -3.137 0.201 2.507 -3.173 0.172 2.470 -0.0300 -0.0495 0.0166 0.0010
C -2.277 3.108 3.576 -2.268 3.171 3.529 0.0044 0.0289 -0.0287 0.0016
O -3.952 0.241 -0.049 -3.942 0.288 -0.115 0.0023 0.0092 -0.0141 0.0007
O -4.828 -1.061 4.254 -4.777 -1.019 4.266 0.0251 0.0182 -0.0120 0.0010
H 0.722 3.121 -5.740 0.772 3.095 -5.719 -0.0057 -0.0015 -0.0003 -0.0001
H -1.904 2.149 -3.889 -1.907 2.224 -3.873 -0.0223 0.0104 0.0177 0.0006
H -1.082 0.351 -6.552 -1.070 0.399 -6.584 -0.0040 0.0022 -0.0064 0.0001
H 4.330 -0.295 1.658 4.386 -0.246 1.643 0.0039 0.0082 0.0058 0.0003
H 5.704 -1.445 -1.243 5.611 -1.434 -1.249 -0.0175 0.0035 0.0098 0.0008
H -1.495 -3.546 -0.243 -1.468 -3.557 -0.315 -0.0042 0.0000 -0.0109 0.0003
H -0.404 -5.040 2.532 -0.410 -5.024 2.532 -0.0002 0.0051 -0.0012 0.0000
H -0.903 3.964 2.266 -0.908 3.946 2.199 -0.0051 -0.0066 0.0037 -0.0001
H -3.972 4.242 3.575 -3.988 4.294 3.581 -0.0057 0.0021 0.0019 0.0001
H -1.506 2.987 5.386 -1.474 2.981 5.411 0.0104 -0.0043 0.0294 0.0005

Sum of the work: 0.0107 hartree. Energy above the relaxed shape: 0.0107 hartree

C=C(/C=C\C=O)C(C)C

21
positions, relaxed positions, forces, work
C 0.949 1.868 -2.445 1.017 1.832 -2.525 0.0313 0.0444 -0.0409 0.0019
C -0.099 0.038 -1.202 -0.093 -0.010 -1.192 -0.0317 -0.0349 0.0268 0.0009
C -2.874 -0.099 -0.976 -2.863 -0.139 -0.964 -0.0121 -0.0285 -0.0053 0.0005
C -4.488 1.745 -0.362 -4.439 1.759 -0.354 0.0484 0.0240 0.0044 0.0014
C -3.605 4.269 0.433 -3.623 4.285 0.457 -0.0360 0.0301 0.0038 0.0006
O -5.096 6.071 0.720 -5.090 6.023 0.757 0.0245 -0.0312 -0.0052 0.0007
C 1.243 -2.123 0.083 1.322 -2.141 0.084 0.0418 0.0215 0.0096 0.0015
C 4.138 -2.193 -0.508 4.125 -2.213 -0.540 -0.0166 -0.0234 -0.0286 0.0008
C 0.933 -1.960 2.953 0.927 -2.020 2.945 -0.0077 -0.0383 0.0165 0.0011
H -0.126 3.296 -3.512 -0.102 3.256 -3.468 0.0026 -0.0090 0.0108 0.0004
H 2.992 1.991 -2.728 3.042 1.925 -2.754 -0.0067 -0.0017 0.0037 -0.0002
H -3.726 -2.002 -1.328 -3.687 -1.985 -1.320 0.0096 0.0160 0.0019 0.0003
H -6.419 1.535 -0.340 -6.460 1.455 -0.345 -0.0411 -0.0089 -0.0003 0.0012
H -1.613 4.555 0.847 -1.595 4.526 0.850 0.0056 -0.0026 0.0003 0.0001
H 0.436 -3.845 -0.553 0.463 -3.899 -0.594 -0.0100 -0.0174 -0.0074 0.0005
H 5.047 -3.854 0.370 5.005 -3.839 0.364 -0.0066 0.0072 -0.0044 0.0002
H 4.480 -2.264 -2.610 4.451 -2.347 -2.567 -0.0041 -0.0030 0.0205 0.0006
H 5.093 -0.556 0.130 5.077 -0.524 0.158 0.0072 0.0186 0.0112 0.0004
H -1.107 -2.020 3.488 -1.071 -2.029 3.441 0.0156 0.0027 -0.0018 0.0003
H 1.885 -3.680 3.914 1.829 -3.625 3.869 -0.0154 0.0276 -0.0162 0.0016
H 1.801 -0.283 3.725 1.761 -0.292 3.701 0.0012 0.0065 0.0007 -0.0001

Sum of the work: 0.0148 hartree. Energy above the relaxed shape: 0.0148 hartree

C=C(CO/C=C\N)C(C)(C)C

28
positions, relaxed positions, forces, work
C -1.683 3.760 -2.222 -1.681 3.765 -2.240 0.0015 0.0062 -0.0131 0.0001
C -0.268 2.297 -0.735 -0.254 2.294 -0.763 0.0052 -0.0070 0.0031 0.0000
C 2.241 1.308 -1.740 2.244 1.395 -1.804 0.0036 0.0381 0.0086 0.0014
O 2.558 -1.268 -1.716 2.561 -1.275 -1.742 -0.0020 -0.0286 -0.0044 0.0002
C 1.074 -2.525 -3.460 1.072 -2.551 -3.441 -0.0049 -0.0107 -0.0005 0.0001
C 1.138 -5.067 -3.496 1.159 -5.070 -3.508 -0.0078 0.0109 -0.0143 0.0000
N 2.560 -6.482 -1.834 2.577 -6.523 -1.814 0.0030 -0.0510 -0.0134 0.0009
C -1.040 1.576 1.941 -0.980 1.544 1.920 0.0281 -0.0229 -0.0060 0.0013
C -2.913 3.343 3.007 -2.934 3.364 3.022 -0.0198 0.0037 0.0234 0.0004
C -2.189 -1.121 1.936 -2.124 -1.122 1.925 0.0343 -0.0151 0.0097 0.0011
C 1.336 1.572 3.654 1.353 1.561 3.632 0.0019 0.0020 0.0053 -0.0001
H -1.089 4.220 -4.172 -1.091 4.201 -4.149 -0.0041 -0.0038 0.0137 0.0002
H -3.439 4.583 -1.563 -3.438 4.588 -1.609 0.0024 -0.0003 -0.0026 0.0001
H 2.459 2.056 -3.620 2.461 2.071 -3.744 0.0001 0.0018 -0.0142 0.0009
H 3.853 2.120 -0.686 3.801 2.142 -0.688 -0.0098 -0.0051 0.0006 0.0002
H -0.192 -1.424 -4.651 -0.159 -1.449 -4.636 0.0051 -0.0019 0.0046 0.0001
H -0.028 -6.149 -4.818 -0.019 -6.076 -4.831 0.0047 0.0091 0.0056 0.0003
H 3.916 -5.562 -0.973 3.961 -5.518 -0.975 0.0175 0.0176 0.0124 0.0008
H 3.312 -8.143 -2.606 3.272 -8.121 -2.577 -0.0147 0.0256 0.0108 0.0007
H -4.655 3.277 1.966 -4.711 3.294 1.986 -0.0115 -0.0026 -0.0031 0.0003
H -3.339 2.842 5.006 -3.335 2.834 4.972 0.0024 0.0040 -0.0131 0.0002
H -2.301 5.268 2.923 -2.246 5.305 3.005 0.0074 0.0128 0.0027 0.0006
H -2.626 -1.599 3.949 -2.691 -1.620 3.844 -0.0030 0.0006 -0.0179 0.0010
H -0.756 -2.578 1.223 -0.785 -2.530 1.257 -0.0209 0.0211 0.0106 0.0010
H -3.815 -1.193 0.710 -3.794 -1.191 0.719 -0.0083 -0.0014 0.0006 -0.0001
H 2.762 0.194 3.050 2.739 0.167 3.025 -0.0064 0.0004 0.0012 0.0001
H 2.292 3.427 3.664 2.250 3.419 3.656 -0.0066 -0.0048 0.0000 0.0002
H 0.785 1.131 5.624 0.797 1.100 5.560 0.0027 0.0016 -0.0101 0.0003

Sum of the work: 0.0123 hartree. Energy above the relaxed shape: 0.0122 hartree